**Reaction energies (computed, isolated molecules, 298.15 K, from a machine-learned potential, ±3 kJ/mol)**

reaction	type	reaction enthalpy (kJ/mol)	Gibbs energy of reaction (kJ/mol)	log10 K
C=CC=C(C=O)C=O + bromine, BrBr → O=CC(C=O)=CC(Br)CBr	addition of bromine to the C=C bond	-96	-49	8.6
C=CC=C(C=O)C=O + hydrogen chloride, Cl → CC(Cl)C=C(C=O)C=O	addition of hydrogen chloride to the C=C bond	-49	-5	0.8
C=CC=C(C=O)C=O + methylamine, CN → C=CC=C(C=O)C=NC + water, O	imine formation with methylamine	-29	-23	4.1
C=CC=C(C=O)C=O + hydrogen, [H][H] → C=CCC(C=O)C=O	hydrogenation of the C=C bond	-81	-47	8.3
C=CC=C(C=O)C=O + water, O → C=CCC(O)(C=O)C=O	addition of water to the C=C bond	-18	29	-5.0
C=CC=C(C=O)C=O + methane, C → C=CC=CC=O + acetaldehyde, CC=O	exchange of groups with methane	14	5	-0.8
C=CC=C(C=O)C=O + ethylene, C=C → O=CC1(C=O)C=CCCC1	Diels-Alder reaction with ethylene	-148	-90	15.8
C=CC=C(C=O)C=O + hydrogen chloride, Cl → O=CC(C=O)=CCCCl	addition of hydrogen chloride to the C=C bond	-43	1	-0.2
C=CC=C(C=O)CC + 1,3-butadiene, C=CC=C → CCC(C=O)=CC1CC=CCC1	Diels-Alder reaction with 1,3-butadiene	-150	-89	15.6
C=CC=C(C=O)CC + water, O → C=CC=C(CC)C(O)O	hydration of the carbonyl group	-4	43	-7.5
C=CC=C(C=O)CC + methane, C → C=C(C=O)CC + propene, C=CC	exchange of groups with methane	37	29	-5.0
C=CC=C(C=O)CC + bromine, BrBr → CCC(C=O)=CC(Br)CBr	addition of bromine to the C=C bond	-102	-55	9.6
C=CC=C(C=O)CC + hydrogen chloride, Cl → C=CC(Cl)C(C=O)CC	addition of hydrogen chloride to the C=C bond	-17	26	-4.6
C=CC=C(C=O)CC + hydroxylamine, NO → C=CC=C(C=NO)CC + water, O	oxime formation	-52	-46	8.1
C=CC=C(C=O)CC + hydrogen, [H][H] → CCC=C(C=O)CC	hydrogenation of the C=C bond	-109	-75	13.1
C=CC=C(C=O)CC + hydrogen, [H][H] → C=CCC(C=O)CC	hydrogenation of the C=C bond	-80	-45	7.8
C=CC=C(C=O)CC#N + hydrogen, [H][H] → CCC=C(C=O)CC#N	hydrogenation of the C=C bond	-112	-78	13.6
C=CC=C(C=O)CC#N + hydrogen cyanide, C#N → C=CC=C(CC#N)C(O)C#N	addition of hydrogen cyanide to the carbonyl group	-31	15	-2.7
C=CC=C(C=O)CC#N + hydrogen chloride, Cl → C=CCC(Cl)(C=O)CC#N	addition of hydrogen chloride to the C=C bond	-28	17	-3.0
C=CC=C(C=O)CC#N + hydrogen bromide, Br → C=CCC(Br)(C=O)CC#N	addition of hydrogen bromide to the C=C bond	-34	10	-1.8
C=CC=C(C=O)CC#N + bromine, BrBr → N#CCC(C=O)=CC(Br)CBr	addition of bromine to the C=C bond	-85	-37	6.6
C=CC=C(C=O)CC#N + water, O → N#CCC(C=O)=CCCO	addition of water to the C=C bond	-23	23	-4.0
C=CC=C(C=O)CC#N + hydrogen peroxide, OO → C=CC=C(CC#N)C(=O)O + water, O	oxidation of the C(=O)-H group with hydrogen peroxide	-357	-351	61.6
C=CC=C(C=O)CC#N + methane, C → C=C(C=O)CC#N + propene, C=CC	exchange of groups with methane	32	23	-4.0
C=CC=C(C=O)CC(C)=O + hydrogen chloride, Cl → C=CC(Cl)C(C=O)CC(C)=O	addition of hydrogen chloride to the C=C bond	-24	22	-3.8
C=CC=C(C=O)CC(C)=O + hydrogen bromide, Br → CC(=O)CC(C=O)=CCCBr	addition of hydrogen bromide to the C=C bond	-54	-9	1.6
C=CC=C(C=O)CC(C)=O + chlorine, ClCl → C=CC=C(C=O)CC(=O)CCl + hydrogen chloride, Cl	chlorination of a saturated carbon	-104	-100	17.6
C=CC=C(C=O)CC(C)=O + hydrogen, [H][H] → C=CC=C(C=O)CC(C)O	hydrogenation of the C=O bond	-59	-18	3.1
C=CC=C(C=O)CC(C)=O + 1,3-butadiene, C=CC=C → CC(=O)CC(C=O)=CC1CC=CCC1	Diels-Alder reaction with 1,3-butadiene	-152	-89	15.7
C=CC=C(C=O)CC(C)=O + hydroxylamine, NO → C=CC=C(C=NO)CC(C)=O + water, O	oxime formation	-52	-46	8.1
C=CC=C(C=O)CC(C)=O + water, O → C=CC(O)C(C=O)CC(C)=O	addition of water to the C=C bond	-7	42	-7.3
C=CC=C(C=O)CC(C)=O + water, O → C=CC=C(CC(C)=O)C(O)O	hydration of the carbonyl group	-18	32	-5.6